Calculated positions (Å), relaxed molecules. Atoms in no particular order

atom,x (Å),y (Å),z (Å)
S1,0.013,-2.821,0.943
C2,-2.457,1.983,-3.393
C3,-1.477,2.708,-2.508
H4,-1.119,0.957,-1.505
H5,-0.161,-0.246,-0.085
H6,0.038,-5.133,1.714
H7,-2.813,1.051,-2.958
C8,1.418,-3.828,2.826
O9,-1.229,3.889,-2.633
C10,0.480,-4.168,1.894
C11,0.549,0.309,0.521
H12,1.844,-4.531,3.524
C13,1.764,-2.453,2.767
H14,0.282,3.483,-0.836
H15,1.451,2.245,0.868
N16,-0.861,1.925,-1.560
C17,1.084,-1.763,1.790
C18,0.094,2.432,-0.687
H19,1.932,0.183,2.095
H20,2.486,-1.979,3.414
C21,0.733,1.716,0.256
C22,1.218,-0.358,1.482
H23,-3.299,2.640,-3.589
H24,-1.972,1.763,-4.343

Bonds of each atom but hydrogen, with their lengths:
S1: C10 1.714, C17 1.727
C2: C3 1.506, H7 1.088, H23 1.086, H24 1.089
C3: C2 1.506, O9 1.213, N16 1.375
C8: C10 1.365, H12 1.078, C13 1.419
O9: C3 1.213
C10: S1 1.714, H6 1.077, C8 1.365
C11: H5 1.086, C21 1.444, C22 1.348
C13: C8 1.419, C17 1.376, H20 1.079
N16: C3 1.375, H4 1.003, C18 1.390
C17: S1 1.727, C13 1.376, C22 1.445
C18: H14 1.078, N16 1.390, C21 1.345
C21: C11 1.444, H15 1.082, C18 1.345
C22: C11 1.348, C17 1.445, H19 1.085

Double bonds: C3=O9, C11=C22, C18=C21
Aromatic bonds: S1:C10, S1:C17, C8:C10, C8:C13, C13:C17

C18=C21 Z: N16 and C11 on the same side
C11=C22 E: C21 and C17 on opposite sides

SMILES: CC(=O)N/C=C\C=C\c1cccs1

Atoms in the order of the SMILES: C2, C3, O9, N16, C18, C21, C11, C22, C17, C13, C8, C10, S1


atom,x (Å),y (Å),z (Å)
C1,-0.692,1.502,-0.257
H2,2.078,-0.741,2.079
C3,0.522,0.915,0.478
H4,0.414,-1.004,-0.497
H5,-1.885,3.944,-0.781
H6,-1.774,0.187,-3.306
C7,2.597,-2.032,0.507
C8,0.543,-0.614,0.516
C9,-0.807,-2.943,1.115
H10,-2.692,0.258,-1.702
S11,-0.879,-1.188,1.500
H12,-1.602,-3.424,1.680
H13,-0.973,-3.108,0.053
C14,-0.742,1.053,-1.684
Si15,-0.657,3.382,-0.186
C16,1.815,-1.131,1.101
H17,-1.608,1.176,0.245
H18,3.508,-2.381,0.970
H19,1.442,1.242,-0.017
C20,-1.791,0.467,-2.263
H21,0.152,1.239,-2.275
H22,0.514,3.878,-0.941
H23,2.342,-2.438,-0.464
H24,0.152,-3.364,1.412
H25,-0.539,3.831,1.217
H26,0.563,1.295,1.503

Bonds of each atom but hydrogen, with their lengths:
C1: C3 1.536, C14 1.497, Si15 1.882, H17 1.094
C3: C1 1.536, C8 1.530, H19 1.095, H26 1.094
C7: C16 1.333, H18 1.080, H23 1.083
C8: C3 1.530, H4 1.093, S11 1.822, C16 1.492
C9: S11 1.798, H12 1.087, H13 1.087, H24 1.089
S11: C8 1.822, C9 1.798
C14: C1 1.497, C20 1.334, H21 1.088
Si15: C1 1.882, H5 1.476, H22 1.479, H25 1.478
C16: H2 1.085, C7 1.333, C8 1.492
C20: H6 1.080, H10 1.082, C14 1.334

Double bonds: C7=C16, C14=C20

C1 [C@H]: H17, Si15, C3 anticlockwise seen from C14
C8 [C@@H]: H4, C16, S11 clockwise seen from C3

SMILES: C=C[C@H]([SiH3])C[C@@H](C=C)SC

Atoms in the order of the SMILES: C20, C14, C1, Si15, C3, C8, C16, C7, S11, C9


atom,x (Å),y (Å),z (Å)
N1,-2.522,-0.393,-1.752
H2,-3.364,-0.812,-1.395
H3,0.250,-2.442,2.541
H4,-2.126,-0.929,-2.508
Cl5,2.196,2.740,0.875
C6,0.607,0.643,0.126
O7,1.678,-0.236,0.457
H8,0.499,2.599,-0.740
H9,0.035,0.882,1.028
C10,-1.614,0.011,-0.785
C11,1.260,1.907,-0.392
C12,1.415,-1.262,1.300
C13,-0.286,0.054,-0.919
C14,0.258,-1.596,1.873
H15,-2.075,0.374,0.127
H16,1.944,1.673,-1.203
H17,-0.669,-1.075,1.700
H18,2.319,-1.824,1.484
H19,0.195,-0.314,-1.819

Bonds of each atom but hydrogen, with their lengths:
N1: H2 1.006, H4 1.008, C10 1.387
Cl5: C11 1.782
C6: O7 1.425, H9 1.094, C11 1.514, C13 1.495
O7: C6 1.425, C12 1.354
C10: N1 1.387, C13 1.335, H15 1.084
C11: Cl5 1.782, C6 1.514, H8 1.086, H16 1.086
C12: O7 1.354, C14 1.334, H18 1.080
C13: C6 1.495, C10 1.335, H19 1.085
C14: H3 1.078, C12 1.334, H17 1.077

Double bonds: C10=C13, C12=C14

C6 [C@H]: H9, C13, C11 anticlockwise seen from O7
C13=C10 E: C6 and N1 on opposite sides

SMILES: C=CO[C@H](/C=C/N)CCl

Atoms in the order of the SMILES: C14, C12, O7, C6, C13, C10, N1, C11, Cl5